Conformers (computed, gas phase, atoms numbered as in the SMILES, hydrogens last, machine-learned potential, ±0.4 kJ/mol)

COCCC(=O)N(C)Cc1ccc(OC)cc1:

conformer: shape | energy above the lowest (kJ/mol)
1: C1-O2-C3-C4 169°; O2-C3-C4-C5 -72°; C3-C4-C5-O6 -24°; C4-C5-N7-C8 -7°; C5-N7-C9-C10 101° | 0.00
2: C1-O2-C3-C4 180°; O2-C3-C4-C5 -178°; C3-C4-C5-O6 1°; C4-C5-N7-C8 178°; C5-N7-C9-C10 102° | 0.00
3: C1-O2-C3-C4 169°; O2-C3-C4-C5 -73°; C3-C4-C5-O6 -23°; C4-C5-N7-C8 -9°; C5-N7-C9-C10 100° | 0.19
4: C1-O2-C3-C4 -169°; O2-C3-C4-C5 74°; C3-C4-C5-O6 23°; C4-C5-N7-C8 -8°; C5-N7-C9-C10 100° | 0.20

C=Cc1c[nH]c(C(=O)O)n1:

1: C1-C2-C3-C4 180°; N5-C6-C7-O8 0°; C6-C7-O9-H16 0°; hydrogen bond O9-H···N10 2.17 Å | 0.00
2: C1-C2-C3-C4 0°; N5-C6-C7-O8 0°; C6-C7-O9-H16 0°; hydrogen bond O9-H···N10 2.18 Å | 4.09
3: C1-C2-C3-C4 -180°; N5-C6-C7-O8 0°; C6-C7-O9-H16 180° | 9.59
4: C1-C2-C3-C4 -1°; N5-C6-C7-O8 0°; C6-C7-O9-H16 180° | 13.51
5: C1-C2-C3-C4 -179°; N5-C6-C7-O8 -179°; C6-C7-O9-H16 180° | 17.76